Bonds broken and formed (computed, gas phase, 298.15 K, bond dissociation enthalpies in kJ/mol, machine-learned potential, ±2 kJ/mol):

CCc1cc(C)cc([N+](=O)[O-])n1 + N → CCN + Cc1ccnc([N+](=O)[O-])c1: ΔH 61 kJ/mol
  broken: C-C in CCc1cc(C)cc([N+](=O)[O-])n1 423, N-H in N 449
  formed: C-N in CCN 356, C-H in Cc1ccnc([N+](=O)[O-])c1 455